## Conformers of c1ccc2c(O[C@@H]3CNC[C@H]4CC[C@H]43)cncc2c1, computed (isolated molecules, atoms numbered as in the SMILES, hydrogens last, ±0.1 kcal/mol)

| conformer | shape | relative energy (kcal/mol) |
| --- | --- | --- |
| 1 | C4-C5-O6-C7 -175°; C5-O6-C7-C8 -164° | 0.00 |
| 2 | C4-C5-O6-C7 176°; C5-O6-C7-C8 -77° | 0.36 |
| 3 | C4-C5-O6-C7 79°; C5-O6-C7-C8 -165° | 2.12 |
| 4 | C4-C5-O6-C7 -177°; C5-O6-C7-C8 -162° | 3.28 |
| 5 | C4-C5-O6-C7 -171°; C5-O6-C7-C8 -174° | 4.16 |